Enthalpies of isomers, computed (gas phase, 298.15 K)

C9H4BrF3O (±3 kJ/mol):

isomer: relative enthalpy (kJ/mol)
FC(F)(F)c1ccc2cc(Br)oc2c1: 0
FC(F)(F)c1cc2ccc(Br)cc2o1: 1

C7H5N3O2 (±2 kJ/mol):

c1ccc(Oc2nnno2)cc1: 255
O=C(O)c1ncc2c[nH]cc2n1: 0
[N-]=[N+]=NC(=O)c1ccc(O)cc1: 129
NC(=O)c1onc2ccncc12: 130
COC(=O)c1ccnc(C#N)n1: 67
[N-]=[N+]=Cc1ncccc1C(=O)O: 96

C4H6FNO (±0.7 kJ/mol):

CC(=O)/N=C/CF: 0
CC(=O)/N=C\CF: 4

C7H9Cl (±1.5 kJ/mol):

ClCC#CCC1CC1: 38
C#CCC[C@@H](Cl)C=C: 0
C#CC[C@@H](Cl)CC=C: 0